Computed vibrations (gas phase, harmonic)

**SC1=CCC1, C4H6S**

Harmonic vibrations (cm^-1): 195, 226, 268, 401, 495, 747, 860, 875, 898, 920, 956, 1041, 1098, 1159, 1179, 1210, 1234, 1291, 1475, 1495, 1620, 2705, 3056, 3066, 3105, 3122, 3211
Zero-point energy: 54.2 kcal/mol
Entropy at 298.15 K (vibrations below 60 cm^-1 counted as 60): 309.2 J/(mol K)
Rotational constants (GHz): 12.083, 2.580, 2.185

**CC(=O)Nc1nc(/N=N\c2ccnc(C(=O)OC(N)=O)n2)co1, C11H9N7O5**

Harmonic vibrations (cm^-1): 21, 38, 43, 62, 65, 77, 90, 95, 113, 124, 142, 178, 184, 202, 210, 219, 280, 299, 355, 365, 377, 399, 412, 421, 483, 508, 526, 532, 544, 561, 573, 618, 633, 656, 663, 682, 719, 733, 749, 767, 776, 804, 824, 851, 878, 896, 930, 997, 1001, 1007, 1013, 1021, 1058, 1071, 1098, 1120, 1129, 1135, 1209, 1230, 1248, 1276, 1304, 1322, 1334, 1379, 1406, 1412, 1467, 1468, 1482, 1533, 1557, 1596, 1598, 1616, 1626, 1685, 1789, 1818, 1859, 3066, 3146, 3182, 3188, 3226, 3309, 3613, 3629, 3767
Zero-point energy: 138.2 kcal/mol
Entropy at 298.15 K (vibrations below 60 cm^-1 counted as 60): 622.2 J/(mol K)
Rotational constants (GHz): 0.329, 0.257, 0.239

**CC(=O)[C@@H]1CS[C@@H](F)O[C@@]1(O)NO, C6H10FNO4S**

Harmonic vibrations (cm^-1): 52, 73, 114, 124, 165, 176, 193, 245, 262, 282, 304, 340, 381, 413, 445, 474, 514, 538, 555, 583, 630, 669, 701, 762, 781, 806, 904, 932, 939, 986, 1028, 1042, 1071, 1091, 1117, 1141, 1168, 1193, 1252, 1265, 1282, 1335, 1350, 1361, 1376, 1403, 1415, 1437, 1469, 1475, 1481, 1493, 1752, 3040, 3069, 3102, 3108, 3111, 3127, 3170, 3475, 3613, 3707
Zero-point energy: 109.9 kcal/mol
Entropy at 298.15 K (vibrations below 60 cm^-1 counted as 60): 466.1 J/(mol K)
Rotational constants (GHz): 1.069, 0.573, 0.477

**O=C(O)[C@@H]1[C@@H]2CCCC[C@@H]2CC[C@@H]1C(=O)O, C12H18O4**

Harmonic vibrations (cm^-1): 44, 89, 95, 101, 141, 179, 215, 230, 252, 297, 318, 336, 352, 363, 408, 431, 486, 493, 550, 557, 601, 634, 644, 685, 730, 791, 803, 812, 821, 833, 863, 875, 883, 928, 935, 973, 980, 1010, 1014, 1050, 1069, 1080, 1106, 1114, 1129, 1147, 1167, 1192, 1198, 1225, 1236, 1250, 1275, 1292, 1297, 1311, 1321, 1334, 1357, 1358, 1368, 1373, 1379, 1384, 1392, 1395, 1413, 1423, 1429, 1436, 1485, 1488, 1490, 1496, 1505, 1512, 1771, 1817, 2987, 2997, 3017, 3018, 3024, 3032, 3035, 3036, 3037, 3047, 3066, 3079, 3083, 3096, 3109, 3116, 3537, 3762
Zero-point energy: 185.7 kcal/mol
Entropy at 298.15 K (vibrations below 60 cm^-1 counted as 60): 484.0 J/(mol K)
Rotational constants (GHz): 0.708, 0.489, 0.398

**O=C(O)[C@@H]1[C@@H]2CCCC[C@H]2CC[C@H]1C(=O)O, C12H18O4**

Harmonic vibrations (cm^-1): 35, 39, 74, 83, 114, 150, 174, 204, 263, 291, 326, 327, 346, 353, 384, 421, 449, 490, 517, 543, 574, 601, 645, 667, 707, 754, 776, 802, 834, 843, 866, 878, 900, 911, 931, 957, 1000, 1010, 1030, 1056, 1076, 1081, 1113, 1117, 1132, 1148, 1161, 1171, 1184, 1198, 1211, 1264, 1269, 1285, 1298, 1300, 1314, 1330, 1336, 1345, 1355, 1373, 1380, 1385, 1389, 1395, 1402, 1409, 1419, 1440, 1486, 1489, 1494, 1496, 1501, 1507, 1800, 1808, 2999, 3003, 3008, 3013, 3020, 3024, 3029, 3036, 3061, 3066, 3068, 3075, 3078, 3080, 3094, 3124, 3758, 3769
Zero-point energy: 185.1 kcal/mol
Entropy at 298.15 K (vibrations below 60 cm^-1 counted as 60): 499.7 J/(mol K)
Rotational constants (GHz): 0.679, 0.455, 0.368